# Conformers of CC(C)(C)c1cc(NN)cc(S(N)(=O)=O)c1 (computed, gas phase, atoms numbered as in the SMILES, hydrogens last, ±0.1 kcal/mol)

| conformer | shape | relative energy (kcal/mol) |
| --- | --- | --- |
| 1 | C1-C2-C5-C6 -2°; C6-C7-N8-N9 160°; C7-N8-N9-H28 83°; C10-C11-S12-N13 82°; C11-S12-N13-H31 107° | 0.00 |
| 2 | C1-C2-C5-C6 61°; C6-C7-N8-N9 159°; C7-N8-N9-H28 83°; C10-C11-S12-N13 91°; C11-S12-N13-H31 -119° | 0.24 |
| 3 | C1-C2-C5-C6 -1°; C6-C7-N8-N9 25°; C7-N8-N9-H28 35°; C10-C11-S12-N13 -93°; C11-S12-N13-H31 116° | 0.42 |
| 4 | C1-C2-C5-C6 62°; C6-C7-N8-N9 24°; C7-N8-N9-H28 34°; C10-C11-S12-N13 98°; C11-S12-N13-H31 -112° | 0.44 |
| 5 | C1-C2-C5-C6 179°; C6-C7-N8-N9 -163°; C7-N8-N9-H28 92°; C10-C11-S12-N13 88°; C11-S12-N13-H31 119° | 1.26 |